Vibrations, calculated (isolated molecules, harmonic)

**C=CC[C@@H](C=O)/C=C/[S@](C)=O, C8H12O2S**

Harmonic vibrations (cm^-1): 24, 44, 58, 66, 113, 123, 143, 170, 231, 268, 293, 320, 354, 382, 418, 444, 520, 643, 680, 691, 754, 804, 862, 894, 940, 952, 963, 978, 993, 1016, 1022, 1048, 1119, 1137, 1145, 1199, 1256, 1281, 1311, 1320, 1330, 1332, 1364, 1415, 1454, 1460, 1471, 1487, 1676, 1696, 1779, 2930, 3011, 3042, 3050, 3097, 3136, 3140, 3147, 3149, 3160, 3169, 3237
Zero-point energy: 115.4 kcal/mol
Entropy at 298.15 K (vibrations below 60 cm^-1 counted as 60): 483.9 J/(mol K)
Rotational constants (GHz): 1.256, 0.549, 0.425

**C=CC[C@@H](C=O)/C=C\[S@@](C)=O, C8H12O2S**

Harmonic vibrations (cm^-1): 52, 65, 67, 84, 108, 142, 169, 217, 231, 247, 303, 313, 348, 361, 432, 516, 570, 634, 680, 697, 708, 764, 866, 894, 935, 940, 955, 980, 984, 1013, 1023, 1044, 1099, 1128, 1141, 1228, 1260, 1285, 1327, 1331, 1338, 1348, 1398, 1425, 1457, 1459, 1473, 1487, 1679, 1694, 1777, 2921, 3017, 3045, 3064, 3081, 3139, 3145, 3154, 3162, 3164, 3165, 3230
Zero-point energy: 115.7 kcal/mol
Entropy at 298.15 K (vibrations below 60 cm^-1 counted as 60): 474.4 J/(mol K)
Rotational constants (GHz): 1.196, 0.711, 0.533